# Calculated bonds broken and formed (isolated molecules, 298.15 K, bond dissociation enthalpies in kJ/mol, ±1.9 kJ/mol)

COC(C)Br + BrBr -> Br + CC(Br)OCBr; broken H-C in COC(C)Br 411.6, Br-Br in BrBr 192.5; formed H-Br in Br 364.7, C-Br in CC(Br)OCBr 291.9; ΔH 604.1 - 656.6 = -52.5 kJ/mol

CCCC#CCBr + F -> CCCF + C#CCBr; broken C-C in CCCC#CCBr 528.6, F-H in F 570.3; formed C-F in CCCF 474.0, C-H in C#CCBr 560.3; ΔH 1098.9 - 1034.3 = 64.6 kJ/mol